Electron affinities of radicals, computed (gas phase, 298.15 K, from a machine-learned potential, ±2 kJ/mol)

radical	anion	electron affinity (kJ/mol)
C=CCNC(=O)N[CH]C#N	C=CCNC(=O)N[CH-]C#N	184.1
C=CCNC(=O)[N]CF	C=CCNC(=O)[N-]CF	274.0
C=CC[N]C(=O)NCF	C=CC[N-]C(=O)NCF	280.3
C=CC[N]C(=O)NCC#N	C=CC[N-]C(=O)NCC#N	292.0
C=CCNC(=O)[N]CC#N	C=CCNC(=O)[N-]CC#N	303.8